Computed acidities (isolated molecules, 298.15 K, ±0.6 kcal/mol):

C=CC(CN)NC(=O)c1ccccc1:

ion formed,atom,deprotonation enthalpy (kcal/mol)
C=CC(CN)[N-]C(=O)c1ccccc1,N,348.5

C=CC(F)NC(=O)c1ccccc1:

ion formed,atom,deprotonation enthalpy (kcal/mol)
C=CC(F)[N-]C(=O)c1ccccc1,N,343.9

C=CC(N)NC(=O)c1ccccc1:

ion formed,atom,deprotonation enthalpy (kcal/mol)
C=CC(N)[N-]C(=O)c1ccccc1,N,346.9
C=CC([NH-])NC(=O)c1ccccc1,N,377.2